# Computed electron affinities of radicals (isolated molecules, 298.15 K, machine-learned potential, ±2 kJ/mol)

radical: anion, electron affinity (kJ/mol)
CC([O])C(O)C1CO1: CC([O-])C(O)C1CO1, 259
CC(O)C([O])C1CO1: CC(O)C([O-])C1CO1, 269
CCC[N]c1cccc(N(C)C)c1: CCC[N-]c1cccc(N(C)C)c1, 158
[C]#Cc1ccc2cccc(CO)c2c1: [C-]#Cc1ccc2cccc(CO)c2c1, 325
C#Cc1ccc2cccc(C[O])c2c1: C#Cc1ccc2cccc(C[O-])c2c1, 227